Conformers (computed, isolated molecules, atoms numbered as in the SMILES, hydrogens last, machine-learned potential, ±0.1 kcal/mol)

CO[C@@H]1C[C@@H](N)CCN1:

conformer  shape                                                                       energy above the lowest (kcal/mol)
1          C1-O2-C3-C4 -175°; C4-C5-N6-H17 59°; O2 on C3 axial; N6 on C5 equatorial    0.00
2          C1-O2-C3-C4 -71°; C4-C5-N6-H17 -178°; O2 on C3 axial; N6 on C5 equatorial   0.77
3          C1-O2-C3-C4 -167°; C4-C5-N6-H17 -60°; O2 on C3 equatorial; N6 on C5 axial   1.85
4          C1-O2-C3-C4 -167°; C4-C5-N6-H17 60°; O2 on C3 equatorial; N6 on C5 axial    3.15
5          C1-O2-C3-C4 -167°; C4-C5-N6-H17 -177°; O2 on C3 equatorial; N6 on C5 axial  3.20

CO[C@@H]1C[C@H](N)CCN1:

conformer  shape                                                                                                energy above the lowest (kcal/mol)
1          C1-O2-C3-C4 -174°; C4-C5-N6-H17 73°; O2 on C3 axial; N6 on C5 axial; hydrogen bond N6-H···O2 2.18 Å  0.00
2          C1-O2-C3-C4 -69°; C4-C5-N6-H17 -61°; O2 on C3 axial; N6 on C5 axial; hydrogen bond N6-H···O2 2.23 Å  0.01
3          C1-O2-C3-C4 -175°; C4-C5-N6-H17 -53°                                                                 4.24
4          C1-O2-C3-C4 -172°; C4-C5-N6-H17 -178°                                                                4.86

CO[C@@H]1C[C@@H](N)N(C(=O)[C@@H]2CCSCC[C@H]2/C=N/O)[C@@H](C)N1:

conformer  shape                                                                                                                              energy above the lowest (kcal/mol)
1          C1-O2-C3-C4 -170°; C4-C5-N6-H30 -63°; C5-N7-C8-O9 174°; N7-C8-C10-C11 -85°; C15-C16-C17-N18 121°; hydrogen bond N6-H···N18 2.26 Å  0.00
2          C1-O2-C3-C4 -167°; C4-C5-N6-H30 -178°; C5-N7-C8-O9 1°; N7-C8-C10-C11 -94°; C15-C16-C17-N18 121°; hydrogen bond N6-H···O9 2.16 Å    5.06
3          C1-O2-C3-C4 -173°; C4-C5-N6-H30 177°; C5-N7-C8-O9 172°; N7-C8-C10-C11 -104°; C15-C16-C17-N18 69°; hydrogen bond N6-H···N18 2.25 Å  5.80
4          C1-O2-C3-C4 -174°; C4-C5-N6-H30 180°; C5-N7-C8-O9 -179°; N7-C8-C10-C11 69°; C15-C16-C17-N18 8°                                     6.76
5          C1-O2-C3-C4 -174°; C4-C5-N6-H30 55°; C5-N7-C8-O9 -176°; N7-C8-C10-C11 62°; C15-C16-C17-N18 -135°; hydrogen bond O19-H···O2 2.10 Å  7.35

CO[C@@H]1C[C@@H](N)N(C(=O)[C@H]2CCSCC[C@@H]2/C=N\O)[C@@H](C)N1:

conformer  shape                                                                                              energy above the lowest (kcal/mol)
1          C1-O2-C3-C4 -173°; C4-C5-N6-H30 -177°; C5-N7-C8-O9 -176°; N7-C8-C10-C11 124°; C15-C16-C17-N18 82°  0.00
2          C1-O2-C3-C4 -171°; C4-C5-N6-H30 59°; C5-N7-C8-O9 173°; N7-C8-C10-C11 115°; C15-C16-C17-N18 -62°    0.78
3          C1-O2-C3-C4 -170°; C4-C5-N6-H30 -59°; C5-N7-C8-O9 -149°; N7-C8-C10-C11 49°; C15-C16-C17-N18 156°   1.72
4          C1-O2-C3-C4 -171°; C4-C5-N6-H30 -175°; C5-N7-C8-O9 -2°; N7-C8-C10-C11 79°; C15-C16-C17-N18 -55°    2.22
5          C1-O2-C3-C4 52°; C4-C5-N6-H30 -173°; C5-N7-C8-O9 -3°; N7-C8-C10-C11 88°; C15-C16-C17-N18 80°       3.34